# Reaction thermochemistry (computed, isolated molecules, 298.15 K, machine-learned potential, ±0.7 kcal/mol)

{"reaction": "NC(=CC(F)(F)F)C1CC1 + methane (C) -> methylcyclopropane (CC1CC1) + NC=CC(F)(F)F", "heat_of_reaction_kcal_per_mol": 6.9}
{"reaction": "NC(=O)C(=CC1CC1)C1CC1 + water (O) -> ammonia (N) + O=C(O)C(=CC1CC1)C1CC1", "heat_of_reaction_kcal_per_mol": 1.5}